Computed isomers of C13H23NO (isolated molecules, 298.15 K, machine-learned potential, ±0.2 kcal/mol):

{"isomer": "C=C[C@H]1C[C@H]2CCNC[C@@H](CCO)[C@@H]2C1", "enthalpy_above_the_lowest_of_these_kcal_per_mol": 0.0}
{"isomer": "C=C[C@H]1C[C@@H]2CCNC[C@H](CCO)[C@H]2C1", "enthalpy_above_the_lowest_of_these_kcal_per_mol": 0.2}
{"isomer": "C=C[C@H]1C[C@H]2CCNC[C@H](CCO)[C@H]2C1", "enthalpy_above_the_lowest_of_these_kcal_per_mol": 3.5}
{"isomer": "C=C[C@H]1C[C@H]2CCNC[C@H](CCO)[C@@H]2C1", "enthalpy_above_the_lowest_of_these_kcal_per_mol": 3.6}